**Isomers, computed (isolated molecules, 298.15 K)**

**C9H14N2 (±0.02 eV)**

isomer: ΔH relative to the lowest isomer listed (eV)
CNCc1ccccc1NC: 0.645
C[C@H]1CCCCc2[nH]cnc21: 0.000
c1nc2c([nH]1)CCCCCC2: 0.151
CC(C)CNc1cccnc1: 0.487
CC(C)(C)/N=C/C=C/CC#N: 1.364
CN(C)c1ccc(C2CC2)[nH]1: 1.821
CC(C)c1ccncc1CN: 0.389
C[C@H](CN)c1ccc(N)cc1: 0.139

**C7H13N3O (±0.02 eV)**

CC[C@](C)(N)c1cc(N)no1: 0.659
CN(C)c1cc(N(C)C)on1: 1.680
CNc1coc(NC(C)C)n1: 0.000
CN(C)COCn1cccn1: 1.102

**C7H9NO4 (±0.01 eV)**

CC(=O)[C@H]1C[C@H](C(N)=O)C(=O)O1: 0.017
CC(=O)[C@H]1C[C@@H](C(N)=O)C(=O)O1: 0.000